## Computed bond lengths and angles (isolated molecules, atoms numbered as in the SMILES, hydrogens last)

### CCO[C@@H]1C[C@]23CCC[C@@H]2NCC[C@@H]13

bond: length (Å)
C1-C2: 1.509
C2-O3: 1.416
O3-C4: 1.398
C4-C5: 1.558
C5-C6: 1.564
C6-C7: 1.532
C7-C8: 1.569
C8-C9: 1.565
C9-C10: 1.515
C10-N11: 1.448
N11-C12: 1.489
C12-C13: 1.584
C13-C14: 1.511
C14-C4: 1.546
C10-C6: 1.527
C14-C6: 1.516

angle: value (degrees)
C1-C2-O3: 108.4
C2-O3-C4: 111.8
O3-C4-C5: 115.1
O3-C4-C14: 119.2
C5-C4-C14: 85.1
C4-C5-C6: 85.2
C5-C6-C7: 107.0
C5-C6-C10: 133.4
C5-C6-C14: 86.0
C7-C6-C10: 97.6
C7-C6-C14: 128.4
C10-C6-C14: 108.9
C6-C7-C8: 99.9
C7-C8-C9: 107.5

### COC(=O)[C@@H](C#N)Cc1ccco1

bond: length (Å)
C1-O2: 1.436
O2-C3: 1.332
C3=O4: 1.201
C3-C5: 1.527
C5-C6: 1.465
C6#N7: 1.156
C5-C8: 1.538
C8-C9: 1.483
C9:C10: 1.356
C10:C11: 1.433
C11:C12: 1.353
C12:O13: 1.361
O13:C9: 1.366

angle: value (degrees)
C1-O2-C3: 114.4
O2-C3-O4: 125.1
O2-C3-C5: 110.9
O4-C3-C5: 124.0
C3-C5-C6: 108.7
C3-C5-C8: 110.2
C6-C5-C8: 111.0
C5-C6-N7: 178.9
C5-C8-C9: 110.9
C8-C9-C10: 133.7
C8-C9-O13: 116.1
C10-C9-O13: 110.2
C9-C10-C11: 106.4
C10-C11-C12: 106.1

### C=CCCOC(=O)OCc1ccccc1

bond: length (Å)
C1=C2: 1.332
C2-C3: 1.497
C3-C4: 1.519
C4-O5: 1.437
O5-C6: 1.331
C6=O7: 1.205
C6-O8: 1.332
O8-C9: 1.445
C9-C10: 1.499
C10:C11: 1.395
C11:C12: 1.389
C12:C13: 1.392
C13:C14: 1.390
C14:C15: 1.391
C15:C10: 1.393

angle: value (degrees)
C1-C2-C3: 124.3
C2-C3-C4: 110.5
C3-C4-O5: 111.3
C4-O5-C6: 114.8
O5-C6-O7: 126.0
O5-C6-O8: 107.9
O7-C6-O8: 126.1
C6-O8-C9: 114.8
O8-C9-C10: 111.4
C9-C10-C11: 119.8
C9-C10-C15: 120.8
C11-C10-C15: 119.4
C10-C11-C12: 120.5
C11-C12-C13: 119.9